# Addition of hydrogen cyanide to the carbonyl group with C#N by substituent, computed (isolated molecules, 298.15 K, ±0.6 kcal/mol)

substituent,molecule,product,reaction enthalpy (kcal/mol)
H,O=CCC(=O)O,N#CC(O)CC(=O)O,-16.1
propargyl,C#CCC(=O)CC(=O)O,C#CCC(O)(C#N)CC(=O)O,-13.6
hydroxymethyl,O=C(O)CC(=O)CO,N#CC(O)(CO)CC(=O)O,-13.5
2-hydroxyethyl,O=C(O)CC(=O)CCO,N#CC(O)(CCO)CC(=O)O,-12.8
4-cyanophenyl,N#Cc1ccc(C(=O)CC(=O)O)cc1,N#Cc1ccc(C(O)(C#N)CC(=O)O)cc1,-11.4
phenyl,O=C(O)CC(=O)c1ccccc1,N#CC(O)(CC(=O)O)c1ccccc1,-10.3
isopropenyl,C=C(C)C(=O)CC(=O)O,C=C(C)C(O)(C#N)CC(=O)O,-10.2
4-methylphenyl,Cc1ccc(C(=O)CC(=O)O)cc1,Cc1ccc(C(O)(C#N)CC(=O)O)cc1,-9.7
propynyl,CC#CC(=O)CC(=O)O,CC#CC(O)(C#N)CC(=O)O,-9.4
4-methoxyphenyl,COc1ccc(C(=O)CC(=O)O)cc1,COc1ccc(C(O)(C#N)CC(=O)O)cc1,-8.8
4-aminophenyl,Nc1ccc(C(=O)CC(=O)O)cc1,N#CC(O)(CC(=O)O)c1ccc(N)cc1,-8.0
2-furyl,O=C(O)CC(=O)c1ccco1,N#CC(O)(CC(=O)O)c1ccco1,-7.6